## Geometry (computed, gas phase, Å, at the energy minimum)

### NC(=O)c1ncn(CCO)n1, C5H8N4O2

19
NC(=O)c1ncn(CCO)n1
H 2.367 -0.184 -1.433
H 1.802 1.944 0.669
H 2.687 0.439 1.003
H -4.346 -1.599 -0.016
N -0.363 0.403 -0.234
C -1.272 -0.429 0.249
C 2.365 0.858 -1.095
O 1.569 1.671 -1.918
N -0.858 -1.162 1.316
C 1.939 0.907 0.364
O -2.988 0.104 -1.304
C -2.637 -0.547 -0.343
H 3.382 1.239 -1.167
C 0.383 -0.748 1.485
H 1.077 -1.086 2.236
N 0.694 0.185 0.572
N -3.409 -1.448 0.307
H 0.650 1.403 -1.786
H -3.042 -1.949 1.094

Rotational constants (GHz): 2.199, 0.710, 0.551

### NC(=O)c1ncnc(OC(=O)[C@@H]2CCC[C@@H]3CCC[C@@H]32)n1, C14H18N4O3

39
NC(=O)c1ncnc(OC(=O)[C@@H]2CCC[C@@H]3CCC[C@@H]32)n1
C -0.133 -1.159 0.810
C 0.922 -1.222 3.563
O 0.521 1.188 -3.971
C -0.216 2.147 -3.994
N -0.985 1.736 -1.733
H 0.206 2.860 -5.847
C -1.799 2.074 -0.743
H 2.217 -2.075 2.080
H 0.002 -1.488 4.092
C -0.486 1.261 0.999
C -0.363 0.002 1.798
H -3.479 4.508 -1.971
H 1.419 -3.274 3.079
H 1.705 -1.131 4.317
C 1.269 -2.322 2.567
C -1.116 2.486 -2.816
C 1.032 -0.972 -0.176
H 0.478 0.898 3.560
C 0.734 0.111 2.850
C 0.641 -3.354 0.338
O -1.734 1.319 0.377
H -0.230 -3.715 -0.210
N -1.975 3.499 -2.959
O 0.323 2.124 0.850
H 1.852 -0.433 0.300
H 2.537 -2.539 -0.372
C 1.471 -2.406 -0.552
C -2.752 3.710 -1.900
H -1.051 -1.291 0.231
H -1.003 3.765 -4.963
N -2.715 3.031 -0.757
H 1.303 -2.609 -1.608
H 0.732 -0.384 -1.042
H 1.668 0.414 2.374
C 0.179 -2.487 1.510
N -0.340 3.013 -5.021
H -0.716 -2.892 1.989
H -1.325 -0.169 2.289
H 1.206 -4.227 0.666

Rotational constants (GHz): 0.588, 0.185, 0.154

### NC(=O)c1ncnc(OC(=O)[C@@H]2CCC[C@H]3CCC[C@H]32)n1, C14H18N4O3

39
NC(=O)c1ncnc(OC(=O)[C@@H]2CCC[C@H]3CCC[C@H]32)n1
C 0.196 -1.432 0.998
H 2.792 -2.259 1.594
H 1.553 -2.940 -1.873
C 1.980 -0.392 -0.472
C 2.198 -1.070 -2.796
H 2.813 -3.643 0.518
H 3.293 0.566 -1.874
H -2.347 1.868 3.203
H 3.787 -1.510 -0.426
C -3.772 3.229 2.653
N -2.590 1.901 0.986
H 1.219 -1.127 -3.270
C -3.785 3.214 -0.977
O -4.597 4.063 2.946
H -3.150 2.704 4.511
H 0.407 -3.332 0.025
H 1.609 0.962 -2.164
N -3.040 2.513 3.534
C 2.282 0.158 -1.867
H 2.350 0.264 0.317
H -0.881 -1.531 1.142
O 0.217 1.736 0.353
H 2.930 -1.007 -3.599
C 0.480 -0.593 -0.257
C -2.359 1.658 -0.295
N -2.915 2.265 -1.327
H 0.599 -0.906 1.868
C 0.853 -2.800 0.868
N -4.101 3.574 0.263
O -1.517 0.633 -0.593
C -0.219 0.727 -0.113
C -3.469 2.881 1.204
H 0.036 -1.105 -1.115
C 2.436 -2.300 -1.889
H 3.263 -2.918 -2.236
C 2.360 -2.662 0.674
C 2.719 -1.737 -0.485
H 0.647 -3.396 1.758
H -4.277 3.741 -1.783

Rotational constants (GHz): 0.725, 0.149, 0.133

### NC(=O)c1ncnc(S(N)(=O)=O)n1, C4H5N5O3S

18
NC(=O)c1ncnc(S(N)(=O)=O)n1
O 1.448 2.157 -2.554
N 1.201 -0.685 -1.503
C -0.798 -0.706 2.178
H -0.073 3.225 -0.708
N -0.268 0.347 0.053
C -0.072 -0.709 0.842
H 1.957 -2.507 -0.907
C 0.395 0.289 -1.091
H -1.015 -1.901 3.803
N -0.587 -1.824 2.900
N -0.636 2.788 -1.423
C 1.315 -1.682 -0.633
H -1.537 2.484 -1.083
O -0.726 1.135 -3.238
N 0.705 -1.749 0.553
S 0.158 1.648 -2.251
H 0.020 -2.542 2.549
O -1.487 0.231 2.514

Rotational constants (GHz): 1.526, 0.457, 0.379